**Reaction energies (computed, isolated molecules, 298.15 K, ±0.4 kcal/mol)**

reaction: heat of reaction (kcal/mol)
ethane (CC) + NC(O)O -> CC(N)(O)O + methane (C): -8.1
NC(O)(O)CCl + hydrogen chloride (Cl) -> CC(N)(O)O + chlorine (ClCl): 27.2
C=C(N)O + water (O) -> CC(N)(O)O: -17.6